## Reaction enthalpies from bond strengths, calculated (gas phase, 298.15 K, bond dissociation enthalpies in kJ/mol, ±2 kJ/mol)

NC=C=CCC(N)=O + hydrogen, [H][H] -> acetamide, CC(N)=O + C=C=CN: ΔH -35.7 kJ/mol
  broken: C-C in NC=C=CCC(N)=O 297.0, H-H in hydrogen, [H][H] 435.4
  formed: C-H in acetamide, CC(N)=O 412.2, C-H in C=C=CN 355.9

Nc1ccsn1 + hydrogen, [H][H] -> c1cnsc1 + ammonia, N: ΔH -34.6 kJ/mol
  broken: C-N in Nc1ccsn1 442.9, H-H in hydrogen, [H][H] 435.4
  formed: C-H in c1cnsc1 464.3, N-H in ammonia, N 448.6

CC(=O)CCCCC=O + hydrogen chloride, Cl -> chloromethane, CCl + O=CCCCCC=O: ΔH 62.2 kJ/mol
  broken: C-C in CC(=O)CCCCC=O 354.4, Cl-H in hydrogen chloride, Cl 431.1
  formed: C-Cl in chloromethane, CCl 349.7, C-H in O=CCCCCC=O 373.6

C=CC(SC#N)[N+](=O)[O-] + hydrogen, [H][H] -> N#CSC[N+](=O)[O-] + ethylene, C=C: ΔH -20.2 kJ/mol
  broken: C-C in C=CC(SC#N)[N+](=O)[O-] 387.2, H-H in hydrogen, [H][H] 435.4
  formed: C-H in N#CSC[N+](=O)[O-] 380.7, C-H in ethylene, C=C 462.1